Calculated vibrations (gas phase, harmonic)

CC(=O)CC(=N)OC(C)=O, C6H9NO3:

Frequencies (harmonic, cm-1): 38, 48, 86, 93, 115, 139, 187, 240, 320, 357, 415, 470, 497, 532, 584, 654, 660, 819, 847, 880, 928, 963, 990, 1030, 1055, 1073, 1118, 1195, 1226, 1250, 1335, 1372, 1403, 1410, 1441, 1475, 1479, 1485, 1486, 1739, 1777, 1818, 3045, 3065, 3072, 3117, 3128, 3144, 3167, 3186, 3483
Zero-point energy: 4.057 eV
Entropy at 298.15 K (vibrations below 60 cm^-1 counted as 60): 437.8 J/(mol K)
Rotational constants (GHz): 1.627, 1.255, 0.890

CC(=O)CC(=N)[Si](C)(C)C, C7H15NOSi:

Frequencies (harmonic, cm-1): 34, 39, 64, 115, 137, 147, 161, 165, 176, 188, 201, 208, 220, 305, 366, 403, 486, 510, 580, 631, 671, 685, 706, 708, 768, 773, 809, 869, 872, 874, 917, 935, 982, 1060, 1073, 1163, 1250, 1288, 1289, 1292, 1297, 1353, 1397, 1457, 1461, 1464, 1468, 1470, 1474, 1480, 1482, 1485, 1612, 1765, 3027, 3027, 3028, 3041, 3061, 3106, 3108, 3110, 3111, 3115, 3119, 3127, 3130, 3163, 3415
Zero-point energy: 5.670 eV
Entropy at 298.15 K (vibrations below 60 cm^-1 counted as 60): 494.0 J/(mol K)
Rotational constants (GHz): 1.616, 0.792, 0.689

CC(=O)CCC(=N)B(O)O, C5H10BNO3:

Frequencies (harmonic, cm-1): 40, 53, 83, 111, 151, 166, 224, 258, 301, 346, 422, 465, 484, 558, 594, 615, 672, 732, 780, 783, 858, 933, 943, 990, 1006, 1032, 1066, 1097, 1142, 1197, 1218, 1254, 1318, 1366, 1387, 1411, 1435, 1450, 1455, 1473, 1486, 1492, 1645, 1758, 3034, 3047, 3060, 3081, 3109, 3119, 3167, 3439, 3670, 3854
Zero-point energy: 4.391 eV
Entropy at 298.15 K (vibrations below 60 cm^-1 counted as 60): 435.0 J/(mol K)
Rotational constants (GHz): 2.211, 0.835, 0.696

CC(=O)CCC(=N)C(C)C, C8H15NO:

Frequencies (harmonic, cm-1): 27, 47, 48, 94, 151, 193, 219, 245, 269, 279, 310, 351, 390, 457, 479, 545, 585, 631, 753, 773, 868, 883, 914, 936, 962, 978, 998, 1027, 1049, 1092, 1118, 1146, 1199, 1207, 1223, 1255, 1299, 1334, 1372, 1382, 1403, 1411, 1424, 1443, 1452, 1463, 1475, 1486, 1491, 1502, 1512, 1519, 1699, 1774, 3024, 3033, 3035, 3039, 3042, 3045, 3091, 3104, 3112, 3114, 3115, 3120, 3128, 3163, 3463
Zero-point energy: 5.999 eV
Entropy at 298.15 K (vibrations below 60 cm^-1 counted as 60): 451.5 J/(mol K)
Rotational constants (GHz): 2.499, 0.730, 0.692